## Heats of reaction (computed, gas phase, 298.15 K, machine-learned potential, ±0.03 eV)

reaction	type	ΔH (eV)
N#CC1CCCC(C(F)(F)F)N1 + methane (C) -> hydrogen cyanide (C#N) + CC1CCCC(C(F)(F)F)N1	exchange of groups with methane	0.273
N#CC1CCCC(C(F)(F)F)N1 + methane (C) -> CC1CCCC(C#N)N1 + fluoroform (FC(F)F)	exchange of groups with methane	0.270
N#CC1CCCC(C(F)(F)F)N1 + chlorine (ClCl) -> N#CC1(Cl)CCCC(C(F)(F)F)N1 + hydrogen chloride (Cl)	chlorination of a saturated carbon	-1.269
N#CC1CCCC(C(F)(F)F)N1 + water (O) -> NC(=O)C1CCCC(C(F)(F)F)N1	addition of water to the C≡N bond	-0.876
CSc1ccc2cc(SC)oc2c1 + hydrogen peroxide (OO) -> CSc1ccc2cc(S(C)=O)oc2c1 + water (O)	oxidation of the sulfur atom with hydrogen peroxide	-2.067
CSc1ccc2cc(SC)oc2c1 + chlorine (ClCl) -> CSc1cc2ccc(SCCl)cc2o1 + hydrogen chloride (Cl)	chlorination of a saturated carbon	-1.170
CSc1ccc2cc(SC)oc2c1 + chlorine (ClCl) -> CSc1cc2cc(Cl)c(SC)cc2o1 + hydrogen chloride (Cl)	chlorination of the aromatic ring	-1.197
CSc1ccc2cc(SC)oc2c1 + nitric acid (O[N+](=O)[O-]) -> CSc1ccc2c([N+](=O)[O-])c(SC)oc2c1 + water (O)	nitration of the aromatic ring with nitric acid	-1.261
CSc1ccncc1CO + nitric acid (O[N+](=O)[O-]) -> CSc1c(CO)cncc1[N+](=O)[O-] + water (O)	nitration of the aromatic ring with nitric acid	-0.966
CSc1ccncc1CO + chlorine (ClCl) -> CSc1c(Cl)cncc1CO + hydrogen chloride (Cl)	chlorination of the aromatic ring	-1.138
CSc1ccncc1CO + methane (C) -> methanol (CO) + CSc1ccncc1C	exchange of groups with methane	0.306
CSc1ccncc1CO + nitric acid (O[N+](=O)[O-]) -> CSc1ccnc([N+](=O)[O-])c1CO + water (O)	nitration of the aromatic ring with nitric acid	-1.206